Computed reaction energies (gas phase, 298.15 K, ±2 to 6 kJ/mol)

reaction: type; reaction enthalpy (kJ/mol); ΔG (kJ/mol)
CC(C)CCCCCC(=O)O + chlorine, ClCl → CC(C)(Cl)CCCCCC(=O)O + hydrogen chloride, Cl: chlorination of a saturated carbon; -140; -133
CC(C)CCCCCC(=O)O → CCCCCC(C)C + carbon dioxide, O=C=O: loss of carbon dioxide; -26; -73
CC(C)CCCCCC(=O)O + methane, C → CCCC(=O)O + CCCC(C)C: exchange of groups with methane; 12; 1
CC(C)CCCCCC(=O)O + methanol, CO → COC(=O)CCCCCC(C)C + water, O: esterification with methanol; -19; -12
CC(C)CCCCCC(=O)O + methylamine, CN → CNC(=O)CCCCCC(C)C + water, O: condensation of the acid with methylamine; -26; -20
CC(C)CCCCCC(=O)O + methane, C → CCC(C)C + CCCCC(=O)O: exchange of groups with methane; 12; 1
CC(C)CCCCCC(=O)O + chlorine, ClCl → CC(C)CCCC(Cl)CC(=O)O + hydrogen chloride, Cl: chlorination of a saturated carbon; -128; -123
OCc1cc(CO)on1 + chlorine, ClCl → OCc1noc(CO)c1Cl + hydrogen chloride, Cl: chlorination of the aromatic ring; -105; -103
OCc1cc(CO)on1 → O=Cc1cc(CO)no1 + hydrogen, [H][H]: loss of hydrogen from the alcohol; 80; 45
OCc1cc(CO)on1 + nitric acid, O[N+](=O)[O-] → O=[N+]([O-])c1c(CO)noc1CO + water, O: nitration of the aromatic ring with nitric acid; -117; -104
OCc1cc(CO)on1 + methane, C → methanol, CO + Cc1cc(CO)on1: exchange of groups with methane; 13; 6
OCc1cc(CO)on1 + methane, C → methanol, CO + Cc1cc(CO)no1: exchange of groups with methane; 10; 2
OCc1cc(CO)on1 + chlorine, ClCl → OCc1cc(C(O)Cl)no1 + hydrogen chloride, Cl: chlorination of a saturated carbon; -133; -128
OCc1cc(CO)on1 → O=Cc1cc(CO)on1 + hydrogen, [H][H]: loss of hydrogen from the alcohol; 73; 39
OCc1cc(CO)on1 + chlorine, ClCl → OCc1cc(C(O)Cl)on1 + hydrogen chloride, Cl: chlorination of a saturated carbon; -129; -124
O=C(Nc1ccc(NS(=O)(=O)c2ccccc2)cc1)c1nnsn1 + nitric acid, O[N+](=O)[O-] → O=C(Nc1ccc(NS(=O)(=O)c2ccc([N+](=O)[O-])cc2)cc1)c1nnsn1 + water, O: nitration of the aromatic ring with nitric acid; -119; -111
O=C(Nc1ccc(NS(=O)(=O)c2ccccc2)cc1)c1nnsn1 + chlorine, ClCl → O=C(Nc1ccc(NS(=O)(=O)c2ccccc2)cc1Cl)c1nnsn1 + hydrogen chloride, Cl: chlorination of the aromatic ring; -122; -118
O=C(Nc1ccc(NS(=O)(=O)c2ccccc2)cc1)c1nnsn1 + water, O → Nc1ccc(NS(=O)(=O)c2ccccc2)cc1 + O=C(O)c1nnsn1: hydrolysis of the C(=O)-N bond; 33; 23
O=C(Nc1ccc(NS(=O)(=O)c2ccccc2)cc1)c1nnsn1 + chlorine, ClCl → O=C(Nc1ccc(NS(=O)(=O)c2ccccc2Cl)cc1)c1nnsn1 + hydrogen chloride, Cl: chlorination of the aromatic ring; -112; -108
O=C(Nc1ccc(NS(=O)(=O)c2ccccc2)cc1)c1nnsn1 + nitric acid, O[N+](=O)[O-] → O=C(Nc1ccc(NS(=O)(=O)c2ccccc2)c([N+](=O)[O-])c1)c1nnsn1 + water, O: nitration of the aromatic ring with nitric acid; -120; -111
CC(=O)Oc1ccc(C=O)[nH]1 + hydrogen peroxide, OO → CC(=O)Oc1ccc(C(=O)O)[nH]1 + water, O: oxidation of the C(=O)-H group with hydrogen peroxide; -360; -354
CC(=O)Oc1ccc(C=O)[nH]1 + hydrogen, [H][H] → CC(=O)Oc1ccc(CO)[nH]1: hydrogenation of the C=O bond; -45; -11
CC(=O)Oc1ccc(C=O)[nH]1 + water, O → acetic acid, CC(=O)O + O=Cc1ccc(O)[nH]1: hydrolysis of the C(=O)-O bond; -7; -13
CC(=O)Oc1ccc(C=O)[nH]1 + water, O → CC(=O)Oc1ccc(C(O)O)[nH]1: hydration of the carbonyl group; 0; 47
CC(=O)Oc1ccc(C=O)[nH]1 + hydroxylamine, NO → CC(=O)Oc1ccc(C=NO)[nH]1 + water, O: oxime formation; -49; -42
CC(=O)Oc1ccc(C=O)[nH]1 + nitric acid, O[N+](=O)[O-] → CC(=O)Oc1[nH]c(C=O)cc1[N+](=O)[O-] + water, O: nitration of the aromatic ring with nitric acid; -113; -106
CC(=O)Oc1ccc(C=O)[nH]1 + methanol, CO → COC(O)c1ccc(OC(C)=O)[nH]1: addition of methanol to the carbonyl group; -21; 31
CC(=O)Oc1ccc(C=O)[nH]1 + methylamine, CN → CN=Cc1ccc(OC(C)=O)[nH]1 + water, O: imine formation with methylamine; -15; -10